## Conformers, computed (gas phase, atoms numbered as in the SMILES, hydrogens last, from a machine-learned potential, ±0.004 eV)

### CO[C@@]1(/C=N/O)CC[C@@H](Br)C[C@]1(OC=O)C(=O)Oc1nccnn1

| conformer | shape | relative energy (eV) |
| --- | --- | --- |
| 1 | C1-O2-C3-C4 -67°; O2-C3-C4-N5 -15°; C4-N5-O6-H29 -180°; C11-C12-O13-C14 -70°; C12-O13-C14-O15 -2°; O2 on C3 axial; C4 on C3 equatorial; Br10 on C9 equatorial; O13 on C12 equatorial; C16 on C12 axial | 0.000 |
| 2 | C1-O2-C3-C4 -70°; O2-C3-C4-N5 -6°; C4-N5-O6-H29 179°; C11-C12-O13-C14 -156°; C12-O13-C14-O15 3°; O2 on C3 axial; C4 on C3 equatorial; Br10 on C9 equatorial; O13 on C12 equatorial; C16 on C12 axial | 0.011 |
| 3 | C1-O2-C3-C4 -72°; O2-C3-C4-N5 120°; C4-N5-O6-H29 -179°; C11-C12-O13-C14 -66°; C12-O13-C14-O15 0°; O2 on C3 equatorial; C4 on C3 axial; Br10 on C9 axial; O13 on C12 axial; C16 on C12 equatorial | 0.080 |
| 4 | C1-O2-C3-C4 59°; O2-C3-C4-N5 12°; C4-N5-O6-H29 180°; C11-C12-O13-C14 -159°; C12-O13-C14-O15 1°; O2 on C3 axial; C4 on C3 equatorial; Br10 on C9 equatorial; O13 on C12 equatorial; C16 on C12 axial | 0.087 |
| 5 | C1-O2-C3-C4 -67°; O2-C3-C4-N5 -12°; C4-N5-O6-H29 179°; C11-C12-O13-C14 -72°; C12-O13-C14-O15 0°; O2 on C3 axial; C4 on C3 equatorial; Br10 on C9 equatorial; O13 on C12 equatorial; C16 on C12 axial | 0.104 |

### CO[C@@]1(/C=N/O)CC[C@H](Br)C[C@]1(OC=O)C(=O)Oc1nccnn1

| conformer | shape | relative energy (eV) |
| --- | --- | --- |
| 1 | C1-O2-C3-C4 -69°; O2-C3-C4-N5 119°; C4-N5-O6-H29 -178°; C11-C12-O13-C14 -69°; C12-O13-C14-O15 0°; O2 on C3 equatorial; C4 on C3 axial; Br10 on C9 equatorial; O13 on C12 axial; C16 on C12 equatorial | 0.000 |
| 2 | C1-O2-C3-C4 -68°; O2-C3-C4-N5 124°; C4-N5-O6-H29 -179°; C11-C12-O13-C14 -68°; C12-O13-C14-O15 3°; O2 on C3 equatorial; C4 on C3 axial; Br10 on C9 equatorial; O13 on C12 axial; C16 on C12 equatorial | 0.014 |
| 3 | C1-O2-C3-C4 33°; O2-C3-C4-N5 103°; C4-N5-O6-H29 -180°; C11-C12-O13-C14 -156°; C12-O13-C14-O15 7°; O2 on C3 equatorial; C4 on C3 axial; Br10 on C9 equatorial; O13 on C12 axial; C16 on C12 equatorial | 0.114 |
| 4 | C1-O2-C3-C4 -70°; O2-C3-C4-N5 120°; C4-N5-O6-H29 -179°; C11-C12-O13-C14 -165°; C12-O13-C14-O15 -169°; O2 on C3 equatorial; C4 on C3 axial; Br10 on C9 equatorial; O13 on C12 axial; C16 on C12 equatorial | 0.115 |
| 5 | C1-O2-C3-C4 -65°; O2-C3-C4-N5 121°; C4-N5-O6-H29 -179°; C11-C12-O13-C14 -152°; C12-O13-C14-O15 6°; O2 on C3 equatorial; C4 on C3 axial; Br10 on C9 equatorial; O13 on C12 axial; C16 on C12 equatorial | 0.132 |

### CO[C@@]1(/C=N/O)CC[C@H](NC(=O)CC(C)C)CN1

| conformer | shape | relative energy (eV) |
| --- | --- | --- |
| 1 | C1-O2-C3-C4 -175°; O2-C3-C4-N5 -113°; C4-N5-O6-H23 -179°; C8-C9-N10-C11 156°; C9-N10-C11-O12 -2°; O2 on C3 equatorial; C4 on C3 axial; N10 on C9 equatorial | 0.000 |
| 2 | C1-O2-C3-C4 49°; O2-C3-C4-N5 96°; C4-N5-O6-H23 -176°; C8-C9-N10-C11 -64°; C9-N10-C11-O12 0°; O2 on C3 equatorial; C4 on C3 axial; N10 on C9 equatorial | 0.082 |
| 3 | C1-O2-C3-C4 -48°; O2-C3-C4-N5 -95°; C4-N5-O6-H23 180°; C8-C9-N10-C11 164°; C9-N10-C11-O12 -5°; O2 on C3 equatorial; C4 on C3 axial; N10 on C9 equatorial | 0.093 |
| 4 | C1-O2-C3-C4 -68°; O2-C3-C4-N5 111°; C4-N5-O6-H23 -179°; C8-C9-N10-C11 82°; C9-N10-C11-O12 4° | 0.123 |
| 5 | C1-O2-C3-C4 -66°; O2-C3-C4-N5 113°; C4-N5-O6-H23 -179°; C8-C9-N10-C11 161°; C9-N10-C11-O12 -1° | 0.123 |

### CO[C@@]1(/C=N\O)CCSC1

| conformer | shape | relative energy (eV) |
| --- | --- | --- |
| 1 | C1-O2-C3-C4 76°; O2-C3-C4-N5 176°; C4-N5-O6-H15 -180° | 0.000 |
| 2 | C1-O2-C3-C4 68°; O2-C3-C4-N5 -99°; C4-N5-O6-H15 -179° | 0.033 |
| 3 | C1-O2-C3-C4 63°; O2-C3-C4-N5 41°; C4-N5-O6-H15 -12°; hydrogen bond O6-H···O2 1.83 Å | 0.061 |
| 4 | C1-O2-C3-C4 -69°; O2-C3-C4-N5 107°; C4-N5-O6-H15 179° | 0.066 |
| 5 | C1-O2-C3-C4 172°; O2-C3-C4-N5 175°; C4-N5-O6-H15 180° | 0.074 |

### CO[C@@]1(/C=N/OC#N)CN[C@@H](C(=O)O)[C@@H]1Br

| conformer | shape | relative energy (eV) |
| --- | --- | --- |
| 1 | C1-O2-C3-C4 -78°; O2-C3-C4-N5 112°; C4-N5-O6-C7 -178°; N10-C11-C12-O13 172°; C11-C12-O14-H25 5°; hydrogen bond O14-H···N10 1.91 Å | 0.000 |
| 2 | C1-O2-C3-C4 66°; O2-C3-C4-N5 -97°; C4-N5-O6-C7 178°; N10-C11-C12-O13 167°; C11-C12-O14-H25 8°; hydrogen bond O14-H···N10 1.94 Å | 0.059 |
| 3 | C1-O2-C3-C4 -78°; O2-C3-C4-N5 108°; C4-N5-O6-C7 -180°; N10-C11-C12-O13 169°; C11-C12-O14-H25 -177° | 0.122 |
| 4 | C1-O2-C3-C4 71°; O2-C3-C4-N5 134°; C4-N5-O6-C7 -177°; N10-C11-C12-O13 160°; C11-C12-O14-H25 6°; hydrogen bond O14-H···N10 1.94 Å | 0.126 |
| 5 | C1-O2-C3-C4 48°; O2-C3-C4-N5 98°; C4-N5-O6-C7 -179°; N10-C11-C12-O13 -15°; C11-C12-O14-H25 175°; hydrogen bond N10-H···O13 2.21 Å | 0.162 |

### CO[C@@]1(/C=N/OC#N)CN[C@@H](C(=O)O)[C@H]1Br

| conformer | shape | relative energy (eV) |
| --- | --- | --- |
| 1 | C1-O2-C3-C4 68°; O2-C3-C4-N5 -115°; C4-N5-O6-C7 -179°; N10-C11-C12-O13 5°; C11-C12-O14-H25 -179°; hydrogen bond N10-H···O13 2.24 Å | 0.000 |
| 2 | C1-O2-C3-C4 65°; O2-C3-C4-N5 129°; C4-N5-O6-C7 -179°; N10-C11-C12-O13 -174°; C11-C12-O14-H25 1°; hydrogen bond O14-H···N10 1.95 Å | 0.086 |
| 3 | C1-O2-C3-C4 -73°; O2-C3-C4-N5 123°; C4-N5-O6-C7 179°; N10-C11-C12-O13 22°; C11-C12-O14-H25 -178°; hydrogen bond N10-H···O13 2.18 Å | 0.094 |
| 4 | C1-O2-C3-C4 -74°; O2-C3-C4-N5 123°; C4-N5-O6-C7 177°; N10-C11-C12-O13 6°; C11-C12-O14-H25 -178° | 0.102 |
| 5 | C1-O2-C3-C4 68°; O2-C3-C4-N5 -117°; C4-N5-O6-C7 -180°; N10-C11-C12-O13 -172°; C11-C12-O14-H25 -180° | 0.113 |